Relaxed molecules, computed positions (Å). Atoms in the order of the SMILES, hydrogens last

## CO/C(CCN)=N\COc1ccccc1

{"atoms": ["C", "O", "C", "C", "C", "N", "N", "C", "O", "C", "C", "C", "C", "C", "C", "H", "H", "H", "H", "H", "H", "H", "H", "H", "H", "H", "H", "H", "H", "H", "H"],
 "positions": [[-2.518, 1.906, 2.635], [-1.269, 1.369, 2.212], [-0.906, 1.468, 0.903], [-1.831, 2.154, -0.06], [-1.349, 2.065, -1.498], [-1.378, 0.68, -1.96], [0.199, 0.98, 0.523], [1.017, 0.324, 1.511], [2.174, -0.214, 0.911], [2.012, -1.289, 0.091], [3.187, -1.811, -0.45], [3.139, -2.914, -1.285], [1.918, -3.512, -1.596], [0.753, -2.988, -1.057], [0.786, -1.878, -0.213], [-3.351, 1.401, 2.151], [-2.575, 2.977, 2.445], [-2.563, 1.729, 3.704], [-1.936, 3.201, 0.235], [-2.82, 1.698, 0.008], [-0.361, 2.528, -1.571], [-2.036, 2.643, -2.117], [-0.576, 0.195, -1.576], [-1.286, 0.65, -2.965], [0.464, -0.464, 2.03], [1.385, 1.034, 2.249], [4.125, -1.335, -0.197], [4.056, -3.311, -1.697], [1.88, -4.371, -2.25], [-0.202, -3.436, -1.294], [-0.138, -1.482, 0.177]]}

## O=C1NC(=O)[C@@H](F)[C@H]1[N+](=O)[O-]

{"atoms": ["O", "C", "N", "C", "O", "C", "F", "C", "N", "O", "O", "H", "H", "H"],
 "positions": [[-1.241, 0.27, -2.171], [-0.628, 0.384, -1.148], [-0.632, 1.467, -0.295], [0.175, 1.326, 0.826], [0.206, 2.045, 1.78], [1.065, 0.113, 0.543], [1.319, -0.612, 1.661], [0.308, -0.664, -0.533], [-0.541, -1.71, 0.127], [-0.256, -2.871, -0.086], [-1.437, -1.299, 0.847], [-1.264, 2.244, -0.416], [2.01, 0.477, 0.136], [0.919, -1.168, -1.27]]}

## ClCc1cccc(CCl)c1

{"atoms": ["Cl", "C", "C", "C", "C", "C", "C", "C", "Cl", "C", "H", "H", "H", "H", "H", "H", "H", "H"],
 "positions": [[2.155, -0.164, 2.962], [0.771, 0.831, 2.389], [0.495, 0.588, 0.941], [1.071, 1.399, -0.035], [0.821, 1.161, -1.38], [-0.004, 0.109, -1.759], [-0.583, -0.711, -0.793], [-1.481, -1.836, -1.192], [-3.201, -1.314, -1.23], [-0.33, -0.462, 0.552], [1.041, 1.864, 2.58], [-0.074, 0.554, 3.01], [1.718, 2.214, 0.263], [1.269, 1.794, -2.133], [-0.203, -0.075, -2.806], [-1.253, -2.197, -2.19], [-1.431, -2.659, -0.487], [-0.78, -1.096, 1.308]]}

## C=C/C=C(/CC#N)C(=O)S(C)(=O)=O

{"atoms": ["C", "C", "C", "C", "C", "C", "N", "C", "O", "S", "C", "O", "O", "H", "H", "H", "H", "H", "H", "H", "H", "H"],
 "positions": [[-2.499, -0.293, -2.954], [-1.711, -0.51, -1.891], [-0.946, 0.584, -1.329], [-0.108, 0.585, -0.266], [0.629, 1.842, 0.165], [0.314, 2.995, -0.672], [0.047, 3.893, -1.349], [0.137, -0.64, 0.518], [-0.411, -1.708, 0.397], [1.429, -0.546, 1.835], [1.426, -2.191, 2.464], [2.689, -0.291, 1.195], [0.948, 0.345, 2.853], [-3.076, -1.092, -3.396], [-2.577, 0.689, -3.401], [-1.641, -1.488, -1.446], [-1.066, 1.529, -1.849], [0.386, 2.091, 1.199], [1.707, 1.68, 0.134], [0.442, -2.425, 2.856], [2.168, -2.171, 3.26], [1.717, -2.878, 1.678]]}

## CC(=O)/C=N\CC#N

{"atoms": ["C", "C", "O", "C", "N", "C", "C", "N", "H", "H", "H", "H", "H", "H"],
 "positions": [[-1.242, 2.235, 0.058], [-0.259, 1.1, -0.005], [0.93, 1.264, -0.179], [-0.847, -0.278, 0.166], [-0.243, -1.397, 0.131], [1.196, -1.447, -0.097], [1.637, -2.847, -0.128], [2.022, -3.936, -0.159], [-1.775, 2.212, 1.01], [-0.721, 3.179, -0.057], [-1.987, 2.121, -0.73], [-1.919, -0.317, 0.339], [1.74, -0.922, 0.688], [1.472, -0.967, -1.036]]}

## N#CC/C(=C\B(O)O)C1CC1

{"atoms": ["N", "C", "C", "C", "C", "B", "O", "O", "C", "C", "C", "H", "H", "H", "H", "H", "H", "H", "H", "H", "H"],
 "positions": [[1.189, 1.928, -2.348], [0.413, 1.548, -1.581], [-0.56, 1.065, -0.597], [-0.036, -0.146, 0.148], [-0.331, -1.402, -0.237], [-1.192, -1.879, -1.442], [-1.281, -3.204, -1.772], [-1.898, -1.005, -2.217], [0.842, 0.1, 1.312], [0.511, 1.162, 2.341], [1.683, 1.35, 1.432], [-1.476, 0.819, -1.125], [-0.77, 1.883, 0.091], [0.126, -2.182, 0.37], [-0.761, -3.775, -1.207], [-2.357, -1.461, -2.924], [1.286, -0.799, 1.716], [-0.364, 1.773, 2.177], [0.694, 0.907, 3.372], [1.607, 2.088, 0.648], [2.673, 1.23, 1.842]]}

## C=CCC=C=CC[N+](=O)[O-]

{"atoms": ["C", "C", "C", "C", "C", "C", "C", "N", "O", "O", "H", "H", "H", "H", "H", "H", "H", "H", "H"],
 "positions": [[2.915, -1.514, 1.031], [2.953, -0.533, 0.131], [1.84, 0.436, -0.15], [0.721, 0.38, 0.85], [-0.509, 0.056, 0.548], [-1.741, -0.258, 0.238], [-2.739, 0.778, -0.182], [-3.13, 0.534, -1.611], [-3.78, -0.475, -1.835], [-2.759, 1.341, -2.447], [3.759, -2.173, 1.17], [2.04, -1.689, 1.643], [3.847, -0.402, -0.469], [2.253, 1.449, -0.159], [1.444, 0.26, -1.153], [0.958, 0.616, 1.882], [-2.076, -1.286, 0.268], [-2.33, 1.78, -0.14], [-3.664, 0.699, 0.384]]}

## COc1ccc(CC(=S)OC(C)=O)cc1

{"atoms": ["C", "O", "C", "C", "C", "C", "C", "C", "S", "O", "C", "C", "O", "C", "C", "H", "H", "H", "H", "H", "H", "H", "H", "H", "H", "H", "H"],
 "positions": [[2.105, -0.813, 3.492], [1.764, 0.418, 2.886], [1.383, 0.377, 1.583], [1.064, 1.61, 1.005], [0.667, 1.672, -0.316], [0.574, 0.514, -1.098], [0.117, 0.6, -2.533], [-1.296, 1.115, -2.653], [-1.779, 2.278, -3.662], [-2.197, 0.613, -1.744], [-2.211, -0.729, -1.441], [-2.897, -0.946, -0.133], [-1.747, -1.566, -2.159], [0.893, -0.702, -0.511], [1.299, -0.784, 0.822], [2.378, -0.578, 4.515], [2.951, -1.28, 2.986], [1.258, -1.501, 3.491], [1.136, 2.5, 1.612], [0.418, 2.631, -0.752], [0.746, 1.273, -3.112], [0.161, -0.385, -2.997], [-3.115, -2.0, -0.007], [-2.224, -0.61, 0.657], [-3.803, -0.35, -0.078], [0.817, -1.61, -1.095], [1.542, -1.747, 1.243]]}